Bird cut from gold, Au40, calculated

Root-mean-square spreads of the atoms along three axes (Å): as cut 4.7 × 3.5 × 1.9, relaxed 2.9 × 2.3 × 2.1

Energy released: 22.2 eV, error not measured


Dog cut from copper, Cu62

Root-mean-square spreads of the atoms along three axes (Å): as cut 6.3 × 2.9 × 1.7, relaxed 3.5 × 2.1 × 1.9

Energy released: 25.4 eV, error not measured


Spider cut from silicon, H24Si18, heated, 1.5 ps at each temperature

temperature (K)	bonds left from before heating	pieces	outcome
300	100%	1	holds its shape
700	100%	1	holds its shape
1100	100%	1	holds its shape
1600	100%	1	holds its shape
2200	100%	1	holds its shape